# Electron affinities of radicals, calculated (gas phase, 298.15 K, machine-learned potential, ±0.4 kcal/mol)

radical	anion	electron affinity (kcal/mol)
CNC(=O)[C](N)[SiH3]	CNC(=O)[C-](N)[SiH3]	33.2
CNC(=O)C([NH])[SiH3]	CNC(=O)C([NH-])[SiH3]	36.6
[O]N=CC1NCCN1	[O-]N=CC1NCCN1	40.7
C[N]C(=O)C(N)[SiH3]	C[N-]C(=O)C(N)[SiH3]	69.2
[C]#CC=CP	[C-]#CC=CP	74.2